# Conformers, calculated (gas phase, atoms numbered as in the SMILES, hydrogens last, ±0.4 kJ/mol)

## CC[C@@]1(F)CCN[C@H]1C(=O)N(C)c1cccnc1

conformer,shape,relative energy (kJ/mol)
1,C1-C2-C3-F4 -62°; N7-C8-C9-O10 38°; C8-C9-N11-C12 -176°; C9-N11-C13-C14 62°; hydrogen bond N7-H···O10 2.18 Å,0.00
2,C1-C2-C3-F4 -63°; N7-C8-C9-O10 38°; C8-C9-N11-C12 -173°; C9-N11-C13-C14 68°; hydrogen bond N7-H···O10 2.18 Å,0.83
3,C1-C2-C3-F4 55°; N7-C8-C9-O10 60°; C8-C9-N11-C12 -177°; C9-N11-C13-C14 51°,1.80
4,C1-C2-C3-F4 -63°; N7-C8-C9-O10 28°; C8-C9-N11-C12 4°; C9-N11-C13-C14 46°; hydrogen bond N7-H···O10 2.17 Å,4.20
5,C1-C2-C3-F4 -62°; N7-C8-C9-O10 19°; C8-C9-N11-C12 -5°; C9-N11-C13-C14 -46°; hydrogen bond N7-H···O10 2.08 Å,10.32

## COc1ccc(COC(=O)CS)cc1

conformer,shape,relative energy (kJ/mol)
1,C1-O2-C3-C4 0°; C5-C6-C7-O8 -97°; C6-C7-O8-C9 83°; C7-O8-C9-O10 5°; O8-C9-C11-S12 -150°,0.00
2,C1-O2-C3-C4 -180°; C5-C6-C7-O8 66°; C6-C7-O8-C9 76°; C7-O8-C9-O10 7°; O8-C9-C11-S12 87°,0.20
3,C1-O2-C3-C4 -1°; C5-C6-C7-O8 80°; C6-C7-O8-C9 82°; C7-O8-C9-O10 4°; O8-C9-C11-S12 -150°,0.67
4,C1-O2-C3-C4 1°; C5-C6-C7-O8 -85°; C6-C7-O8-C9 -86°; C7-O8-C9-O10 -3°; O8-C9-C11-S12 133°,0.69
5,C1-O2-C3-C4 -179°; C5-C6-C7-O8 -85°; C6-C7-O8-C9 -177°; C7-O8-C9-O10 -3°; O8-C9-C11-S12 -71°,3.08

## CN(CC(F)(F)NC(=O)c1ccccc1)c1nnns1

conformer,shape,relative energy (kJ/mol)
1,C1-N2-C3-C4 83°; N2-C3-C4-F5 -55°; C3-C4-N7-C8 -180°; C4-N7-C8-O9 3°; N7-C8-C10-C11 -11°; hydrogen bond N7-H···N17 2.11 Å,0.00
2,C1-N2-C3-C4 93°; N2-C3-C4-F5 -55°; C3-C4-N7-C8 -178°; C4-N7-C8-O9 0°; N7-C8-C10-C11 6°; hydrogen bond N7-H···N17 2.05 Å,0.95
3,C1-N2-C3-C4 -78°; N2-C3-C4-F5 -172°; C3-C4-N7-C8 75°; C4-N7-C8-O9 13°; N7-C8-C10-C11 -148°,2.64
4,C1-N2-C3-C4 79°; N2-C3-C4-F5 -52°; C3-C4-N7-C8 65°; C4-N7-C8-O9 -6°; N7-C8-C10-C11 25°,6.12
5,C1-N2-C3-C4 77°; N2-C3-C4-F5 53°; C3-C4-N7-C8 58°; C4-N7-C8-O9 -7°; N7-C8-C10-C11 22°,8.69

## O=S(=O)(C1CC[C@@H]2CCC[C@H]2CC1)[C@@H]1NCNC[C@@H]2CCC[C@@H]21

conformer,shape,relative energy (kJ/mol)
1,O1-S2-C4-C5 -37°; O1-S2-C14-N15 -177°,0.00
2,O1-S2-C4-C5 -64°; O1-S2-C14-N15 56°,4.62
3,O1-S2-C4-C5 43°; O1-S2-C14-N15 165°,9.39
4,O1-S2-C4-C5 58°; O1-S2-C14-N15 -165°; hydrogen bond N15-H···O3 2.23 Å,12.71
5,O1-S2-C4-C5 177°; O1-S2-C14-N15 57°,15.15

## O=S(=O)(C1CC[C@@H]2CCC[C@H]2CC1)[C@@H]1NCNC[C@H]2CCC[C@H]21

conformer,shape,relative energy (kJ/mol)
1,O1-S2-C4-C5 56°; O1-S2-C14-N15 68°,0.00
2,O1-S2-C4-C5 -165°; O1-S2-C14-N15 66°,3.33
3,O1-S2-C4-C5 -175°; O1-S2-C14-N15 -163°; hydrogen bond N15-H···O3 2.18 Å,23.73

## CC(=O)O[C@@H]1CCC(=O)[C@@H](F)C1

conformer,shape,relative energy (kJ/mol)
1,C1-C2-O4-C5 -180°; C2-O4-C5-C6 -81°,0.00
2,C1-C2-O4-C5 -179°; C2-O4-C5-C6 65°,9.91
3,C1-C2-O4-C5 179°; C2-O4-C5-C6 -162°,11.00
4,C1-C2-O4-C5 -179°; C2-O4-C5-C6 -158°,17.38
5,C1-C2-O4-C5 180°; C2-O4-C5-C6 69°,21.46